Geometry, calculated (isolated molecules, Å, at the energy minimum):

**C[Si](C)(C)OB(O)c1cccc(Cc2cnccn2)c1C(=O)O, C15H19BN2O4Si**

42
C15H19BN2O4Si
O -2.0490 0.7017 -0.5060
C 0.5386 1.9842 -5.4645
N 0.4777 2.5983 -4.2802
C -1.6114 -1.7771 4.0432
H 1.9510 0.5766 3.3392
H 1.2096 2.4056 -6.2011
O 1.4164 -0.2111 3.2336
H -2.2412 -4.3073 2.0373
H -0.1590 0.3812 -6.7202
H -1.7778 0.5166 -2.9300
C -0.2211 0.8607 -5.7527
H -0.1680 3.7791 -2.1617
C -0.3562 2.0706 -3.3820
H -2.0371 -2.5494 4.6861
H -1.4285 2.6563 -1.6333
C 0.5830 2.1038 -1.0804
N -1.0573 0.3252 -4.8600
C 1.2037 0.7320 0.8518
B 0.8396 -0.2923 1.9942
C 0.2304 1.2909 0.0011
H -0.9760 -1.1374 4.6561
H -2.4363 -1.1731 3.6625
C 2.5439 1.0123 0.5911
H 2.2153 2.9875 -2.1414
Si -0.6336 -2.5367 2.6552
O -1.4875 1.1987 1.6019
C -1.2047 1.0204 0.2940
C 0.7444 -3.5898 3.3195
C -0.4192 2.7278 -2.0277
H 0.3523 -4.4121 3.9202
H 1.3340 -4.0197 2.5088
H 3.3139 0.5755 1.2153
C -1.7330 -3.4976 1.5117
H -2.4151 0.9529 1.7128
O 0.0060 -1.3186 1.7235
C 1.9390 2.3611 -1.3035
H 3.9562 2.0286 -0.6716
H -2.4927 -2.8510 1.0709
C -1.1164 0.9339 -3.6775
H -1.1559 -3.9347 0.6963
H 1.4096 -2.9966 3.9470
C 2.9124 1.8229 -0.4796

Rotational constants (GHz): 0.437, 0.132, 0.119

**O/N=C/[C@@H]1CC[C@H](/C=N/c2cncc3sncc23)CN1, C13H15N5OS**

35
C13H15N5OS
H -3.0901 2.6355 -0.8214
C -1.9584 2.9685 0.8256
C 2.6159 -3.0464 1.4635
H -2.1737 1.7682 2.5757
C 1.0508 -2.5267 -1.9261
N -0.8434 3.8899 -1.1131
H -0.7505 2.8028 2.6034
H 0.4001 -1.8888 -2.5105
H -0.1287 0.3936 2.2687
N 0.6306 -1.1894 0.0905
H -2.6754 3.6695 1.2639
H -1.0751 1.3501 -1.2276
H 0.1322 4.7201 -2.4685
C 2.7864 -4.1104 -0.5927
H -0.2148 4.3899 0.7709
N -2.7090 2.0888 -0.0603
C -1.3609 0.1323 0.5160
C -1.9157 0.9970 -0.6177
S 3.8430 -4.9348 0.4889
C 2.1647 -3.0704 0.1059
H -1.2098 -1.7287 -0.6726
O 0.1739 4.7700 -1.5112
C -0.5161 0.9914 1.4440
C -0.9031 3.8133 0.1540
C -0.6222 -1.0243 -0.0722
C 1.2440 -2.2586 -0.5799
H 0.3517 1.3607 0.8923
H -2.2212 -0.2652 1.0666
H 2.2918 -2.3337 2.2077
N 1.6551 -3.5299 -2.5973
C -1.3529 2.1519 1.9679
H 2.9613 -5.1143 -2.5139
H -2.5701 0.4052 -1.2594
N 3.4908 -3.9624 1.7895
C 2.4990 -4.3146 -1.9508

Rotational constants (GHz): 0.686, 0.122, 0.116

**O/N=C\[C@@H]1CC[C@@H](/C=N/c2cncc3sncc23)CN1, C13H15N5OS**

35
C13H15N5OS
H 2.3758 0.1183 3.2217
C -1.8837 2.0098 -0.9815
H -1.6119 0.8662 -2.7718
N 0.1088 2.0652 -2.3821
C 0.7789 1.0633 -1.5643
H -0.4832 -3.3379 0.7860
H -1.7041 3.0352 -0.6494
C 1.0727 0.2483 0.7510
C -1.9463 2.8925 -3.3071
H -4.5340 1.6931 -4.1188
H 3.5035 -3.5971 4.5956
C 0.2414 -3.6949 1.5030
H -1.5429 1.1663 0.9850
C 1.1266 -2.8586 2.2542
H 2.1643 0.3537 0.7555
N 0.3388 -4.9788 1.7326
H -1.4502 0.0032 -0.3180
N 0.5011 -0.6591 1.4380
C 1.9271 -3.6356 3.0979
H 0.5807 2.2142 0.2043
C 2.8684 -3.0199 3.9367
C 1.3071 -1.4642 2.2577
H 0.4677 2.0174 -3.3275
C -1.3403 1.8649 -2.4036
H -1.4009 3.8118 -3.4836
O -3.7303 1.6171 -3.6004
C 2.2454 -0.9532 3.1405
H -2.9600 1.8439 -0.9967
S 1.5075 -5.2902 2.8719
H 0.5646 0.0366 -1.8996
H 1.8557 1.2211 -1.6359
C 0.3128 1.1996 -0.1143
N 3.0112 -1.7066 3.9579
C -1.1969 1.0290 -0.0389
N -3.0753 2.8252 -3.8963

Rotational constants (GHz): 0.769, 0.111, 0.102